Computed bonds broken and formed (isolated molecules, 298.15 K, bond dissociation enthalpies in kJ/mol, from a machine-learned potential, ±2 kJ/mol)

NCCC=NCBr + N → NCCN + C=NCBr: ΔH 63 kJ/mol
  broken: C-C in NCCC=NCBr 388, N-H in N 449
  formed: C-N in NCCN 363, C-H in C=NCBr 411

NCCC=NCCN + ClCl → NCCC=NCCl + NCCl: ΔH -103 kJ/mol
  broken: C-C in NCCC=NCCN 301, Cl-Cl in ClCl 242
  formed: C-Cl in NCCC=NCCl 303, C-Cl in NCCl 343

NCCN=CCCO + S → NS + CCN=CCCO: ΔH 39 kJ/mol
  broken: N-C in NCCN=CCCO 366, S-H in S 380
  formed: N-S in NS 279, C-H in CCN=CCCO 428